Geometry (computed, isolated molecules, Å, at the energy minimum)

26
C10H12F3N
H -2.12 -0.49 3.12
H -2.75 -1.46 0.95
C 0.18 -1.95 -2.60
H 2.66 0.67 2.19
C -1.58 -0.19 2.23
F 1.09 -1.79 -1.64
C 0.13 1.12 1.16
H 1.19 2.70 2.11
C -0.90 -0.89 -2.57
C -1.94 -0.74 1.01
H -2.27 -1.72 -1.28
H -1.54 -1.07 -3.43
F 0.82 -1.92 -3.78
N -1.70 -0.89 -1.38
C 1.30 2.06 1.23
C -1.26 -0.37 -0.16
C -0.23 0.56 -0.07
H -0.27 1.16 3.27
H 0.33 0.86 -0.95
F -0.34 -3.17 -2.46
H 2.76 0.67 0.44
H -0.43 0.08 -2.71
H 1.30 2.71 0.36
C -0.55 0.74 2.31
C 2.63 1.31 1.31
H 3.47 2.00 1.36
SMILES: CCc1cccc(NCC(F)(F)F)c1